## Reaction enthalpies from bond strengths (calculated, gas phase, 298.15 K, bond dissociation enthalpies in kJ/mol, from a machine-learned potential, ±1.9 kJ/mol)

CC(=O)OCC(C)Br + [H][H] -> CC(=O)O + CC(C)Br
Broken: O-C in CC(=O)OCC(C)Br 361.3, H-H in [H][H] 435.4
Formed: O-H in CC(=O)O 457.3, C-H in CC(C)Br 417.1
ΔH = 796.7 - 874.4 = -77.7 kJ/mol